**Electron affinities of radicals (computed, isolated molecules, 298.15 K, ±0.5 kcal/mol)**

radical: anion | electron affinity (kcal/mol)
C[C](N)C(=O)NCCN: C[C-](N)C(=O)NCCN | 25.0
CC([NH])C(=O)NCCN: CC([NH-])C(=O)NCCN | 37.9
CC(N)C(=O)[N]CCN: CC(N)C(=O)[N-]CCN | 69.6
CC(N)C(=O)NCC[NH]: CC(N)C(=O)NCC[NH-] | 33.4
C=CCC(=N[O])C(C)C: C=CCC(=N[O-])C(C)C | 37.4
O=C[C]1CC(C(F)(F)F)CCC1=O: O=C[C-]1CC(C(F)(F)F)CCC1=O | 69.1
O=CC1CC(C(F)(F)F)C[CH]C1=O: O=CC1CC(C(F)(F)F)C[CH-]C1=O | 55.3
N#C[CH]S: N#C[CH-]S | 42.6
N#CC[S]: N#CC[S-] | 63.5